Computed geometry (gas phase, Å, at the energy minimum):

12
C3H3F3N2O
H 1.9335 -1.1648 -0.2829
F -0.7550 1.2146 0.8572
H -2.9319 -0.9562 -0.7327
C 0.3850 1.5295 0.2291
C 1.0630 -0.7158 0.1832
F 0.1574 2.5567 -0.5631
N -0.0373 -1.6248 0.0824
N -2.1059 -1.3411 -1.1684
C -1.0854 -1.4064 -0.5004
H 1.2706 -0.5186 1.2323
O 0.8593 0.5183 -0.5146
F 1.2466 1.9087 1.1780
SMILES: N=C=NCOC(F)(F)F